## Calculated electron affinities of radicals (gas phase, 298.15 K, ±0.03 eV)

radical: anion | electron affinity (eV)
[CH2]C(=O)Nc1cccc2cc(C(C)C)[nH]c12: [CH2-]C(=O)Nc1cccc2cc(C(C)C)[nH]c12 | 2.051
CC(=O)[N]c1cccc2cc(C(C)C)[nH]c12: CC(=O)[N-]c1cccc2cc(C(C)C)[nH]c12 | 2.694
CC(=O)Nc1cccc2c1[N]C(C(C)C)=C2: CC(=O)Nc1cccc2cc(C(C)C)[n-]c12 | 2.697
[CH2]C(=O)Nc1cccc2cc(C3CC3)[nH]c12: [CH2-]C(=O)Nc1cccc2cc(C3CC3)[nH]c12 | 2.327
CC(=O)[N]c1cccc2cc(C3CC3)[nH]c12: CC(=O)[N-]c1cccc2cc(C3CC3)[nH]c12 | 2.711
CC(=O)Nc1cccc2c1[N]C(C1CC1)=C2: CC(=O)Nc1cccc2cc(C3CC3)[n-]c12 | 2.676
[CH2]C(=O)Nc1cccc2cc(N(C)C)[nH]c12: [CH2-]C(=O)Nc1cccc2cc(N(C)C)[nH]c12 | 2.268
CC(=O)[N]c1cccc2cc(N(C)C)[nH]c12: CC(=O)[N-]c1cccc2cc(N(C)C)[nH]c12 | 2.675
CC(=O)Nc1cccc2c1[N]C(N(C)C)=C2: CC(=O)Nc1cccc2cc(N(C)C)[n-]c12 | 2.377
[CH2]C(=O)Nc1cccc2cc(OC(C)=O)[nH]c12: [CH2-]C(=O)Nc1cccc2cc(OC(C)=O)[nH]c12 | 2.499
CC(=O)[N]c1cccc2cc(OC(C)=O)[nH]c12: CC(=O)[N-]c1cccc2cc(OC(C)=O)[nH]c12 | 2.821
[CH2]C(=O)Oc1cc2cccc(NC(C)=O)c2[nH]1: [CH2-]C(=O)Oc1cc2cccc(NC(C)=O)c2[nH]1 | 2.693
CC(=O)Nc1cccc2c1[N]C(OC(C)=O)=C2: CC(=O)Nc1cccc2cc(OC(C)=O)[n-]c12 | 2.852
CC(=O)[N]c1cccc2cc(S(C)(=O)=O)[nH]c12: CC(=O)[N-]c1cccc2cc(S(C)(=O)=O)[nH]c12 | 3.174
[CH2]S(=O)(=O)c1cc2cccc(NC(C)=O)c2[nH]1: [CH2-]S(=O)(=O)c1cc2cccc(NC(C)=O)c2[nH]1 | 2.623
CC(=O)Nc1cccc2c1[N]C(S(C)(=O)=O)=C2: CC(=O)Nc1cccc2cc(S(C)(=O)=O)[n-]c12 | 3.389
[CH2]C(=O)Nc1cccc2cc(S)[nH]c12: [CH2-]C(=O)Nc1cccc2cc(S)[nH]c12 | 2.398
CC(=O)[N]c1cccc2cc(S)[nH]c12: CC(=O)[N-]c1cccc2cc(S)[nH]c12 | 2.862
CC(=O)Nc1cccc2cc([S])[nH]c12: CC(=O)Nc1cccc2cc([S-])[nH]c12 | 2.547
CC(=O)Nc1cccc2c1[N]C(S)=C2: CC(=O)Nc1cccc2cc(S)[n-]c12 | 2.829
[CH2]C(=O)Oc1cc2cccc(Br)c2[nH]1: [CH2-]C(=O)Oc1cc2cccc(Br)c2[nH]1 | 2.732
CC(=O)OC1=Cc2cccc(Br)c2[N]1: CC(=O)Oc1cc2cccc(Br)c2[n-]1 | 3.082
[CH2]C(=O)Oc1cc2cccc(C#N)c2[nH]1: [CH2-]C(=O)Oc1cc2cccc(C#N)c2[nH]1 | 2.872
CC(=O)OC1=Cc2cccc(C#N)c2[N]1: CC(=O)Oc1cc2cccc(C#N)c2[n-]1 | 3.344
[CH2]C(=O)Oc1cc2cccc(C(C)(C)C)c2[nH]1: [CH2-]C(=O)Oc1cc2cccc(C(C)(C)C)c2[nH]1 | 2.730
CC(=O)OC1=Cc2cccc(C(C)(C)C)c2[N]1: CC(=O)Oc1cc2cccc(C(C)(C)C)c2[n-]1 | 2.842
[CH2]C(=O)Oc1cc2cccc(C(N)=O)c2[nH]1: [CH2-]C(=O)Oc1cc2cccc(C(N)=O)c2[nH]1 | 2.694
CC(=O)Oc1cc2cccc(C([NH])=O)c2[nH]1: CC(=O)Oc1cc2cccc(C([NH-])=O)c2[nH]1 | 3.395
CC(=O)OC1=Cc2cccc(C(N)=O)c2[N]1: CC(=O)Oc1cc2cccc(C(N)=O)c2[n-]1 | 3.202
[CH2]C(=O)Oc1cc2cccc(C)c2[nH]1: [CH2-]C(=O)Oc1cc2cccc(C)c2[nH]1 | 2.619
CC(=O)OC1=Cc2cccc(C)c2[N]1: CC(=O)Oc1cc2cccc(C)c2[n-]1 | 2.780
[CH2]C(=O)Oc1cc2cccc(C=O)c2[nH]1: [CH2-]C(=O)Oc1cc2cccc(C=O)c2[nH]1 | 2.668
CC(=O)OC1=Cc2cccc(C=O)c2[N]1: CC(=O)Oc1cc2cccc(C=O)c2[n-]1 | 3.046